# Tautomeric equilibria, calculated (isolated molecules, 298.15 K, machine-learned potential, ±2 kJ/mol)

tautomer A,tautomer B,ΔH (A to B) (kJ/mol),ΔG (A to B) (kJ/mol)
O=C(O)c1cc2c(s1)CCC2,O=C(O)C1C=C2CCC=C2S1,72.6,69.6